# Computed bond lengths and angles of CSCC(=O)C[Si](C)(C)C (isolated molecules, atoms numbered as in the SMILES, hydrogens last)

| bond | length (Å) |
| --- | --- |
| C1-S2 | 1.801 |
| S2-C3 | 1.809 |
| C3-C4 | 1.513 |
| C4=O5 | 1.217 |
| C4-C6 | 1.494 |
| C6-Si7 | 1.896 |
| Si7-C8 | 1.861 |
| Si7-C9 | 1.865 |
| Si7-C10 | 1.869 |

| angle | value (degrees) |
| --- | --- |
| C1-S2-C3 | 99.4 |
| S2-C3-C4 | 109.3 |
| C3-C4-O5 | 120.0 |
| C3-C4-C6 | 117.3 |
| O5-C4-C6 | 122.7 |
| C4-C6-Si7 | 111.0 |
| C6-Si7-C8 | 108.5 |
| C6-Si7-C9 | 107.8 |
| C6-Si7-C10 | 109.4 |
| C8-Si7-C9 | 111.0 |
| C8-Si7-C10 | 110.1 |
| C9-Si7-C10 | 110.0 |